Bond lengths and angles (calculated, isolated molecules, atoms numbered as in the SMILES, hydrogens last)

CN[C@@H]1CCC[C@@]2(CCCc3cnoc3)CS[C@@H](C(=O)O)[C@@H]12

bond	length (Å)
C1-N2	1.455
N2-C3	1.458
C3-C4	1.529
C4-C5	1.542
C5-C6	1.532
C6-C7	1.530
C7-C8	1.538
C8-C9	1.523
C9-C10	1.532
C10-C11	1.494
C11:C12	1.425
C12:N13	1.307
N13:O14	1.389
O14:C15	1.343
C7-C16	1.540
C16-S17	1.809
S17-C18	1.818
C18-C19	1.505
C19=O20	1.208
C19-O21	1.344
C18-C22	1.535
C22-C3	1.529
C22-C7	1.565
C15:C11	1.355
C1-H23	1.096
C1-H24	1.090
C1-H25	1.088
N2-H26	1.013
C3-H27	1.091
C4-H28	1.090
C4-H29	1.095
C5-H30	1.090
C5-H31	1.091
C6-H32	1.092
C6-H33	1.091
C8-H34	1.095
C8-H35	1.094
C9-H36	1.091
C9-H37	1.093
C10-H38	1.091
C10-H39	1.092
C12-H40	1.078
C15-H41	1.076
C16-H42	1.089
C16-H43	1.089
C18-H44	1.085
O21-H45	0.966
C22-H46	1.096

angle	value (degrees)
C1-N2-C3	114.1
N2-C3-C4	115.6
N2-C3-C22	108.3
C4-C3-C22	108.6
C3-C4-C5	111.3
C4-C5-C6	112.1
C5-C6-C7	112.3
C6-C7-C8	111.7
C6-C7-C16	110.0
C6-C7-C22	109.8
C8-C7-C16	109.5
C8-C7-C22	108.6
C16-C7-C22	107.1
C7-C8-C9	115.8

CN[C@@H]1CCC[C@@]2(CCCc3cnoc3)CS[C@@H](C(=O)O)[C@H]12

bond	length (Å)
C1-N2	1.458
N2-C3	1.463
C3-C4	1.532
C4-C5	1.525
C5-C6	1.529
C6-C7	1.533
C7-C8	1.537
C8-C9	1.528
C9-C10	1.534
C10-C11	1.494
C11:C12	1.424
C12:N13	1.307
N13:O14	1.390
O14:C15	1.344
C7-C16	1.529
C16-S17	1.825
S17-C18	1.839
C18-C19	1.507
C19=O20	1.202
C19-O21	1.348
C18-C22	1.523
C22-C3	1.531
C22-C7	1.541
C15:C11	1.355
C1-H23	1.098
C1-H24	1.088
C1-H25	1.088
N2-H26	1.011
C3-H27	1.102
C4-H28	1.094
C4-H29	1.090
C5-H30	1.091
C5-H31	1.091
C6-H32	1.091
C6-H33	1.095
C8-H34	1.093
C8-H35	1.087
C9-H36	1.091
C9-H37	1.092
C10-H38	1.091
C10-H39	1.092
C12-H40	1.078
C15-H41	1.076
C16-H42	1.089
C16-H43	1.088
C18-H44	1.090
O21-H45	0.966
C22-H46	1.095

angle	value (degrees)
C1-N2-C3	112.5
N2-C3-C4	110.9
N2-C3-C22	113.4
C4-C3-C22	107.6
C3-C4-C5	112.9
C4-C5-C6	111.4
C5-C6-C7	111.7
C6-C7-C8	111.3
C6-C7-C16	112.2
C6-C7-C22	107.6
C8-C7-C16	110.6
C8-C7-C22	112.8
C16-C7-C22	102.0
C7-C8-C9	115.2